**Calculated geometry (gas phase, Å, at the energy minimum)**

19
C8H9NO
H 1.7902 0.5828 -1.9830
H 0.2672 1.4080 -2.3210
C 0.0436 -0.5384 -1.3757
C -0.3970 0.7992 2.0136
N 0.9128 0.7496 1.8984
C 0.7273 -1.9053 -1.3813
H 0.7740 0.0423 -3.3223
O 1.1457 0.2485 0.6260
H 0.7453 -2.3081 -2.3930
C -0.0284 0.0094 0.0085
H -2.0143 2.0137 5.0995
H 0.2065 -2.6118 -0.7372
H -2.1055 0.2682 0.6530
H 1.7543 -1.8152 -1.0304
H -0.9884 -0.6560 -1.7110
C 0.7609 0.4377 -2.3076
C -1.5464 1.6648 4.2130
C -1.0497 0.3382 0.8361
C -0.9980 1.2724 3.2143

Structure: C#Cc1cc(C(C)C)on1

27
C9H15NOSi
C 3.2567 1.9191 0.8390
H -2.4246 -1.0666 1.0453
Si -1.1491 -1.0955 -2.0158
H 4.2401 1.9925 2.7438
C 2.2820 1.3047 0.0523
H -1.9561 -2.5559 0.2197
H 2.1231 1.6380 -0.9611
H 1.1474 -0.1014 -2.0589
H -3.2797 0.8567 -0.3915
C 1.5297 0.2659 0.5903
C -2.6550 -1.7217 0.1985
H 1.1533 -0.9624 2.2965
H -3.6643 -2.1175 0.3391
C 0.2631 0.0054 -1.4195
H -0.6575 -2.4858 -1.9963
O 0.5557 -0.4065 -0.0846
C 2.7211 0.4683 2.6723
H -0.0264 1.0627 -1.4347
H 3.8401 2.7246 0.4156
H 2.8859 0.1383 3.6881
C -3.4765 0.1006 -1.1604
H -1.4765 -0.6370 -3.3828
H -4.5075 -0.2398 -1.0374
H -3.3947 0.5768 -2.1367
C 3.4827 1.5102 2.1439
N -2.5642 -1.0218 -1.0689
C 1.7511 -0.1521 1.9040

Structure: CN(C)[SiH2]COc1ccccc1

28
C11H13NO3
H 1.2908 -3.3861 1.1005
N -2.4665 -0.7207 0.0769
C 3.1121 1.6435 -1.6790
C 1.4042 0.3058 -1.3763
C -2.4823 0.8574 3.1773
C 1.1114 -1.4227 0.3646
H -1.1957 -0.8701 1.7041
H 0.2497 1.0767 1.0305
C 2.7145 1.2596 -2.9139
H -3.0323 1.6063 3.7272
H -0.0507 -3.1062 -0.1408
O -2.6587 -1.9200 0.1963
C 0.7666 -2.7059 0.4450
C -2.3344 0.9410 1.8577
C -1.5426 -0.0556 1.0741
H -2.7688 1.7563 1.2928
O -2.9526 -0.0118 -0.7909
H -2.0532 0.0387 3.7394
C 1.5964 0.3841 -2.7161
H -0.2465 -0.9523 -1.2041
O 2.3248 1.0737 -0.7239
C -0.3986 0.5860 0.3032
H 3.1571 1.5592 -3.8467
C 0.4216 -0.4200 -0.5223
H 1.0142 -0.1195 -3.4673
H 1.9283 -1.0381 0.9659
H -0.8034 1.3558 -0.3541
H 3.8947 2.2850 -1.3200

Structure: C=C[C@@H](C[C@@H](C=C)[N+](=O)[O-])c1ccco1